# Heats of reaction (computed, isolated molecules, 298.15 K, ±0.7 kcal/mol)

reaction	heat of reaction (kcal/mol)
CS(=O)(=O)N1CC(C(N)=O)CC1=O + ClCl (chlorine) ⇌ NC(=O)C1CC(=O)N(S(=O)(=O)CCl)C1 + Cl (hydrogen chloride)	-23.5
CS(=O)(=O)N1CC(C(N)=O)CC1=O + O (water) ⇌ CS(=O)(=O)N1CC(C(=O)O)CC1=O + N (ammonia)	1.6
CS(=O)(=O)N1CC(C(N)=O)CC1=O + C (methane) ⇌ CC1CC(=O)N(S(C)(=O)=O)C1 + NC=O (formamide)	6.7
CS(=O)(=O)N1CC(C(N)=O)CC1=O + ClCl (chlorine) ⇌ CS(=O)(=O)N1CC(Cl)(C(N)=O)CC1=O + Cl (hydrogen chloride)	-29.6
CP(C)c1nnno1 + ClCl (chlorine) ⇌ CP(CCl)c1nnno1 + Cl (hydrogen chloride)	-24.8
OCc1c[nH]c(F)n1 + ClCl (chlorine) ⇌ OCc1nc(F)[nH]c1Cl + Cl (hydrogen chloride)	-25.4
OCc1c[nH]c(F)n1 ⇌ O=Cc1c[nH]c(F)n1 + [H][H] (hydrogen)	15.3
OCc1c[nH]c(F)n1 + C (methane) ⇌ CO (methanol) + Cc1c[nH]c(F)n1	5.0
OCc1c[nH]c(F)n1 + O[N+](=O)[O-] (nitric acid) ⇌ O=[N+]([O-])c1[nH]c(F)nc1CO + O (water)	-27.6
C=CN1CCN(SC)CC1 + BrBr (bromine) ⇌ CSN1CCN(C(Br)CBr)CC1	-30.3
C=CN1CCN(SC)CC1 + [H][H] (hydrogen) ⇌ CCN1CCN(SC)CC1	-25.6
C=CN1CCN(SC)CC1 + ClCl (chlorine) ⇌ C=CN1CCN(SC)C(Cl)C1 + Cl (hydrogen chloride)	-33.4
C=CN1CCN(SC)CC1 + O (water) ⇌ CSN1CCN(C(C)O)CC1	-10.4